Enthalpies of homolysis, computed (gas phase, 298.15 K, machine-learned potential, ±0.02 eV)

C=CC(CCO)CC(C=C)C1CO1:

{"bond": "C-H", "radicals_formed": "[CH]=CC(CC(C=C)CCO)C1CO1 + [H] (hydrogen atom)", "enthalpy_of_homolysis_ev": 4.833}
{"bond": "C-H", "radicals_formed": "[CH]=CC(CCO)CC(C=C)C1CO1 + [H] (hydrogen atom)", "enthalpy_of_homolysis_ev": 4.826}
{"bond": "C-H", "radicals_formed": "C=[C]C(CCO)CC(C=C)C1CO1 + [H] (hydrogen atom)", "enthalpy_of_homolysis_ev": 4.685}
{"bond": "C-H", "radicals_formed": "C=[C]C(CC(C=C)CCO)C1CO1 + [H] (hydrogen atom)", "enthalpy_of_homolysis_ev": 4.685}
{"bond": "O-H", "radicals_formed": "C=CC(CC[O])CC(C=C)C1CO1 + [H] (hydrogen atom)", "enthalpy_of_homolysis_ev": 4.588}
{"bond": "C-H", "radicals_formed": "C=CC(CCO)CC(C=C)C1[CH]O1 + [H] (hydrogen atom)", "enthalpy_of_homolysis_ev": 4.517}
{"bond": "C-H", "radicals_formed": "C=CC(CCO)CC(C=C)[C]1CO1 + [H] (hydrogen atom)", "enthalpy_of_homolysis_ev": 4.457}
{"bond": "C-H", "radicals_formed": "C=CC([CH]C(C=C)C1CO1)CCO + [H] (hydrogen atom)", "enthalpy_of_homolysis_ev": 4.342}
{"bond": "C-H", "radicals_formed": "C=CC([CH]CO)CC(C=C)C1CO1 + [H] (hydrogen atom)", "enthalpy_of_homolysis_ev": 4.342}
{"bond": "C-C", "radicals_formed": "[CH]=C (vinyl radical) + C=CC(C[CH]CCO)C1CO1", "enthalpy_of_homolysis_ev": 4.330}
{"bond": "C-C", "radicals_formed": "C=CC(C[CH]C1CO1)CCO + [CH]=C (vinyl radical)", "enthalpy_of_homolysis_ev": 4.253}
{"bond": "C-H", "radicals_formed": "C=CC(C[CH]O)CC(C=C)C1CO1 + [H] (hydrogen atom)", "enthalpy_of_homolysis_ev": 4.211}
{"bond": "C-O", "radicals_formed": "[CH2]CC(C=C)CC(C=C)C1CO1 + [OH] (hydroxyl radical)", "enthalpy_of_homolysis_ev": 4.095}
{"bond": "C-C", "radicals_formed": "[CH2]C(C=C)CC(C=C)C1CO1 + [CH2]O", "enthalpy_of_homolysis_ev": 3.801}
{"bond": "C-H", "radicals_formed": "C=C[C](CCO)CC(C=C)C1CO1 + [H] (hydrogen atom)", "enthalpy_of_homolysis_ev": 3.634}
{"bond": "C-H", "radicals_formed": "C=C[C](CC(C=C)CCO)C1CO1 + [H] (hydrogen atom)", "enthalpy_of_homolysis_ev": 3.604}
{"bond": "C-C", "radicals_formed": "C=C[CH]CC(C=C)CCO + [CH]1CO1", "enthalpy_of_homolysis_ev": 3.567}
{"bond": "C-C", "radicals_formed": "C=C[CH]CCO + [CH2]C(C=C)C1CO1", "enthalpy_of_homolysis_ev": 3.332}
{"bond": "C-C", "radicals_formed": "C=C[CH]CC(C=C)C1CO1 + [CH2]CO", "enthalpy_of_homolysis_ev": 3.290}
{"bond": "C-C", "radicals_formed": "[CH2]C(C=C)CCO + C=C[CH]C1CO1", "enthalpy_of_homolysis_ev": 3.243}

C=CC(CCO)CC(C=C)OC:

{"bond": "C-H", "radicals_formed": "[CH]=CC(CCO)CC(C=C)OC + [H] (hydrogen atom)", "enthalpy_of_homolysis_ev": 4.828}
{"bond": "C-H", "radicals_formed": "[CH]=CC(CC(C=C)CCO)OC + [H] (hydrogen atom)", "enthalpy_of_homolysis_ev": 4.817}
{"bond": "C-H", "radicals_formed": "C=[C]C(CC(C=C)CCO)OC + [H] (hydrogen atom)", "enthalpy_of_homolysis_ev": 4.739}
{"bond": "C-H", "radicals_formed": "C=[C]C(CCO)CC(C=C)OC + [H] (hydrogen atom)", "enthalpy_of_homolysis_ev": 4.674}
{"bond": "O-H", "radicals_formed": "C=CC(CC[O])CC(C=C)OC + [H] (hydrogen atom)", "enthalpy_of_homolysis_ev": 4.587}
{"bond": "C-H", "radicals_formed": "C=CC([CH]C(C=C)OC)CCO + [H] (hydrogen atom)", "enthalpy_of_homolysis_ev": 4.331}
{"bond": "C-H", "radicals_formed": "C=CC([CH]CO)CC(C=C)OC + [H] (hydrogen atom)", "enthalpy_of_homolysis_ev": 4.326}
{"bond": "C-C", "radicals_formed": "[CH]=C (vinyl radical) + C=CC(C[CH]CCO)OC", "enthalpy_of_homolysis_ev": 4.241}
{"bond": "C-C", "radicals_formed": "C=CC(C[CH]OC)CCO + [CH]=C (vinyl radical)", "enthalpy_of_homolysis_ev": 4.211}
{"bond": "C-H", "radicals_formed": "[CH2]OC(C=C)CC(C=C)CCO + [H] (hydrogen atom)", "enthalpy_of_homolysis_ev": 4.175}
{"bond": "C-O", "radicals_formed": "[CH2]CC(C=C)CC(C=C)OC + [OH] (hydroxyl radical)", "enthalpy_of_homolysis_ev": 4.102}
{"bond": "C-H", "radicals_formed": "C=CC(C[CH]O)CC(C=C)OC + [H] (hydrogen atom)", "enthalpy_of_homolysis_ev": 4.055}
{"bond": "C-C", "radicals_formed": "[CH2]C(C=C)CC(C=C)OC + [CH2]O", "enthalpy_of_homolysis_ev": 3.798}
{"bond": "C-O", "radicals_formed": "C=CC([O])CC(C=C)CCO + [CH3] (methyl radical)", "enthalpy_of_homolysis_ev": 3.703}
{"bond": "C-H", "radicals_formed": "C=C[C](CCO)CC(C=C)OC + [H] (hydrogen atom)", "enthalpy_of_homolysis_ev": 3.692}
{"bond": "C-H", "radicals_formed": "C=C[C](CC(C=C)CCO)OC + [H] (hydrogen atom)", "enthalpy_of_homolysis_ev": 3.669}
{"bond": "C-C", "radicals_formed": "C=C[CH]CCO + [CH2]C(C=C)OC", "enthalpy_of_homolysis_ev": 3.349}
{"bond": "C-C", "radicals_formed": "C=C[CH]CC(C=C)OC + [CH2]CO", "enthalpy_of_homolysis_ev": 3.290}
{"bond": "C-O", "radicals_formed": "C=C[CH]CC(C=C)CCO + C[O] (methoxy radical)", "enthalpy_of_homolysis_ev": 3.198}
{"bond": "C-C", "radicals_formed": "[CH2]C(C=C)CCO + C=C[CH]OC", "enthalpy_of_homolysis_ev": 3.191}

C=CC(CCO)CC(C=C)SC:

{"bond": "C-H", "radicals_formed": "[CH]=CC(CC(C=C)CCO)SC + [H] (hydrogen atom)", "enthalpy_of_homolysis_ev": 4.806}
{"bond": "C-H", "radicals_formed": "[CH]=CC(CCO)CC(C=C)SC + [H] (hydrogen atom)", "enthalpy_of_homolysis_ev": 4.805}
{"bond": "C-H", "radicals_formed": "C=[C]C(CC(C=C)CCO)SC + [H] (hydrogen atom)", "enthalpy_of_homolysis_ev": 4.667}
{"bond": "C-H", "radicals_formed": "C=[C]C(CCO)CC(C=C)SC + [H] (hydrogen atom)", "enthalpy_of_homolysis_ev": 4.648}
{"bond": "O-H", "radicals_formed": "C=CC(CC[O])CC(C=C)SC + [H] (hydrogen atom)", "enthalpy_of_homolysis_ev": 4.558}
{"bond": "C-H", "radicals_formed": "C=CC([CH]CO)CC(C=C)SC + [H] (hydrogen atom)", "enthalpy_of_homolysis_ev": 4.327}
{"bond": "C-C", "radicals_formed": "[CH]=C (vinyl radical) + C=CC(C[CH]CCO)SC", "enthalpy_of_homolysis_ev": 4.283}
{"bond": "C-H", "radicals_formed": "C=CC([CH]C(C=C)SC)CCO + [H] (hydrogen atom)", "enthalpy_of_homolysis_ev": 4.244}
{"bond": "C-H", "radicals_formed": "C=CC(C[CH]O)CC(C=C)SC + [H] (hydrogen atom)", "enthalpy_of_homolysis_ev": 4.124}
{"bond": "C-H", "radicals_formed": "[CH2]SC(C=C)CC(C=C)CCO + [H] (hydrogen atom)", "enthalpy_of_homolysis_ev": 4.084}
{"bond": "C-O", "radicals_formed": "[CH2]CC(C=C)CC(C=C)SC + [OH] (hydroxyl radical)", "enthalpy_of_homolysis_ev": 4.053}
{"bond": "C-C", "radicals_formed": "C=CC(C[CH]SC)CCO + [CH]=C (vinyl radical)", "enthalpy_of_homolysis_ev": 4.042}
{"bond": "C-C", "radicals_formed": "[CH2]C(C=C)CC(C=C)SC + [CH2]O", "enthalpy_of_homolysis_ev": 3.727}
{"bond": "C-H", "radicals_formed": "C=C[C](CCO)CC(C=C)SC + [H] (hydrogen atom)", "enthalpy_of_homolysis_ev": 3.577}
{"bond": "C-H", "radicals_formed": "C=C[C](CC(C=C)CCO)SC + [H] (hydrogen atom)", "enthalpy_of_homolysis_ev": 3.475}
{"bond": "C-C", "radicals_formed": "C=C[CH]CC(C=C)SC + [CH2]CO", "enthalpy_of_homolysis_ev": 3.226}
{"bond": "C-C", "radicals_formed": "C=C[CH]CCO + [CH2]C(C=C)SC", "enthalpy_of_homolysis_ev": 3.218}
{"bond": "C-S", "radicals_formed": "C=CC([S])CC(C=C)CCO + [CH3] (methyl radical)", "enthalpy_of_homolysis_ev": 3.176}
{"bond": "C-C", "radicals_formed": "[CH2]C(C=C)CCO + C=C[CH]SC", "enthalpy_of_homolysis_ev": 3.090}
{"bond": "C-S", "radicals_formed": "C=C[CH]CC(C=C)CCO + C[S]", "enthalpy_of_homolysis_ev": 2.550}